**Geometry and vibrations (computed, gas phase, Å, at the energy minimum)**

O=[N+]([O-])[C@H]1C[C@H]2N[C@@H](C(F)F)C[C@@]21O, C7H10F2N2O3:

Vibrational wavenumbers, cm⁻¹: 48, 58, 74, 120, 138, 158, 268, 284, 326, 333, 385, 413, 439, 486, 520, 531, 570, 579, 620, 656, 748, 775, 813, 858, 871, 890, 928, 965, 1004, 1012, 1036, 1064, 1088, 1114, 1124, 1133, 1162, 1176, 1195, 1218, 1239, 1249, 1275, 1309, 1319, 1325, 1357, 1381, 1383, 1398, 1414, 1436, 1459, 1493, 1498, 1614, 2984, 3049, 3091, 3109, 3120, 3131, 3152, 3193, 3561, 3701
Zero-point energy: 487 kJ/mol
Entropy at 298.15 K (vibrations below 60 cm^-1 counted as 60): 458.6 J/(mol K)
Rotational constants (GHz): 1.708, 0.375, 0.342

24
O=[N+]([O-])[C@H]1C[C@H]2N[C@@H](C(F)F)C[C@@]21O C7H10F2N2O3
O -0.7843 -0.0799 -1.3150
F 3.5098 -0.9343 -1.2114
C -0.1001 -0.7556 0.8841
C -1.8803 0.3049 0.7320
N -3.0689 0.6870 -0.0731
H 0.1522 -0.3519 1.8728
H -0.1873 -0.8296 -1.4471
H 0.7861 1.8946 -0.8912
H -1.9252 -1.6540 1.8796
C -0.5295 0.3923 -0.0036
H 0.8014 1.8696 0.8812
O -3.9239 -0.1580 -0.2722
N 1.0852 -1.1854 0.1640
C -1.5834 -1.2077 0.9523
H 2.5115 0.2958 0.8082
F 3.3037 1.2316 -1.4194
H -1.9185 -1.7826 0.0969
O -3.0993 1.8431 -0.4611
C 1.8039 0.1224 -0.0058
C 0.7099 1.2587 -0.0136
H 1.6657 -1.8548 0.6491
C 2.6040 0.0765 -1.2818
H 1.9954 -0.0697 -2.1731
H -1.9281 0.8870 1.6482

O=[N+]([O-])[C@H]1C[C@H]2OCC[C@H]2[C@H]1/C=N\O, C8H12N2O4:

Vibrational wavenumbers, cm⁻¹: 49, 64, 77, 115, 157, 177, 216, 249, 284, 310, 388, 406, 462, 480, 533, 582, 611, 635, 677, 714, 802, 819, 832, 850, 880, 890, 905, 920, 944, 969, 997, 1002, 1047, 1069, 1114, 1118, 1153, 1163, 1218, 1228, 1241, 1268, 1269, 1297, 1318, 1322, 1337, 1344, 1352, 1361, 1372, 1379, 1395, 1400, 1410, 1478, 1499, 1525, 1608, 1704, 3000, 3025, 3032, 3074, 3081, 3090, 3129, 3142, 3144, 3149, 3207, 3848
Zero-point energy: 556 kJ/mol
Entropy at 298.15 K (vibrations below 60 cm^-1 counted as 60): 455.9 J/(mol K)
Rotational constants (GHz): 1.056, 0.624, 0.530

26
O=[N+]([O-])[C@H]1C[C@H]2OCC[C@H]2[C@H]1/C=N\O C8H12N2O4
N 2.9577 0.8726 1.0788
H -2.0733 -2.6380 0.7460
C 0.6272 0.8011 0.2798
H -0.0890 -1.5066 1.4521
O -1.9224 -1.1147 -0.5935
C 0.6791 0.3638 -1.1871
C -0.7922 0.4479 0.7812
H 3.9853 2.0589 0.0760
H 1.4495 0.8815 -1.7501
N 1.0126 -1.0952 -1.3932
H 0.6811 1.8911 0.1996
H 1.6375 -0.3100 1.9549
C 1.7738 0.4039 1.1555
H -0.8104 1.7132 -1.8936
H -3.0902 -1.2249 1.1095
O 1.2931 -1.7857 -0.4259
H -1.2256 -0.7476 2.5738
C -0.9797 -0.8898 1.5232
H -2.5605 0.8459 -0.4910
C -0.7347 0.6462 -1.6839
C -1.6299 0.2714 -0.5149
H -0.9820 0.0939 -2.5866
O 1.0094 -1.4793 -2.5496
O 3.0686 1.7842 0.0099
C -2.1106 -1.5523 0.7434
H -1.1744 1.2684 1.3857

O=[N+]([O-])[C@H]1C[C@H]2OCC[C@@H]2[C@H]1/C=N/O, C8H12N2O4:

Vibrational wavenumbers, cm⁻¹: 39, 50, 53, 90, 124, 166, 175, 243, 288, 316, 332, 360, 384, 413, 470, 516, 571, 638, 672, 691, 704, 778, 834, 859, 906, 932, 946, 956, 984, 987, 999, 1014, 1080, 1086, 1139, 1156, 1176, 1187, 1192, 1218, 1244, 1253, 1269, 1288, 1296, 1302, 1315, 1333, 1346, 1370, 1393, 1404, 1415, 1431, 1456, 1496, 1505, 1531, 1612, 1697, 2936, 3036, 3054, 3065, 3069, 3085, 3108, 3128, 3132, 3142, 3156, 3842
Zero-point energy: 553 kJ/mol
Entropy at 298.15 K (vibrations below 60 cm^-1 counted as 60): 472.5 J/(mol K)
Rotational constants (GHz): 0.930, 0.542, 0.382

26
O=[N+]([O-])[C@H]1C[C@H]2OCC[C@@H]2[C@H]1/C=N/O C8H12N2O4
O 1.0896 -2.5742 0.0374
N 0.5373 1.6174 2.0162
H -2.8601 3.7172 -1.4795
H -0.6207 -3.6489 -0.3104
H 1.8179 1.7834 0.4202
C 1.1140 1.0319 0.7591
O -2.7439 3.1330 -0.7271
H 0.4236 -3.4482 -1.7273
H -0.4712 -1.3201 -2.2434
N -1.5631 2.4580 -1.0437
H 2.8461 -0.2842 1.0686
H -1.8613 1.5406 0.7744
H 0.3940 1.0560 -1.2764
C 1.7617 -0.3481 1.0460
C -1.2477 1.6414 -0.1180
H 1.7244 -0.9283 -1.0185
O 0.8323 2.7701 2.2844
C 1.1952 -1.1797 -0.0850
H 1.4000 -0.7329 1.9979
C 0.0101 -2.9473 -0.8520
C -0.0287 0.8045 -0.3019
O -0.2233 0.9164 2.6693
C -0.7570 -1.6506 -1.2445
H -1.8338 -1.7969 -1.2235
C -0.2290 -0.6976 -0.1917
H -0.7066 -0.9128 0.7694

O=[N+]([O-])[C@H]1C[C@@H]2OCC[C@H]2[C@H]1/C=N\O, C8H12N2O4:

Vibrational wavenumbers, cm⁻¹: 37, 57, 72, 95, 146, 161, 174, 240, 306, 309, 360, 368, 425, 466, 530, 562, 631, 655, 682, 705, 739, 801, 831, 853, 877, 899, 924, 938, 942, 983, 1000, 1011, 1037, 1069, 1142, 1153, 1162, 1176, 1190, 1218, 1237, 1252, 1274, 1294, 1309, 1316, 1333, 1341, 1353, 1371, 1391, 1395, 1406, 1416, 1426, 1488, 1504, 1531, 1610, 1699, 2954, 3024, 3052, 3076, 3077, 3108, 3113, 3138, 3143, 3154, 3184, 3841
Zero-point energy: 555 kJ/mol
Entropy at 298.15 K (vibrations below 60 cm^-1 counted as 60): 464.5 J/(mol K)
Rotational constants (GHz): 0.911, 0.648, 0.430

26
O=[N+]([O-])[C@H]1C[C@@H]2OCC[C@H]2[C@H]1/C=N\O C8H12N2O4
H -0.7062 -1.9979 -1.0921
O 2.2094 1.3113 -0.0673
C -0.0562 -1.1150 1.4974
H -0.1905 1.1521 -1.9629
H 2.0038 2.0082 -2.0138
H -1.8830 -0.0525 0.9014
C 1.3827 -0.5516 1.4335
H 1.5407 0.1260 2.2721
C -0.0335 0.8606 0.1699
H 2.1249 -1.3429 1.4647
C 1.5358 2.1454 -1.0387
O -1.0779 -3.1881 1.6639
H 1.3962 -0.4729 -0.7020
N -0.1130 -2.5885 1.2178
O -2.8502 0.3670 -1.2212
H -0.6273 2.5930 -1.0416
H -0.4966 -1.0239 2.4843
C 0.0346 1.7318 -1.0686
C -1.2607 -1.1139 -0.8036
H -3.5275 0.4565 -1.8953
H -0.0596 1.5051 1.0544
O 0.7581 -3.0815 0.5168
C -0.9410 -0.3435 0.4440
C 1.3375 0.2313 0.1426
N -2.1777 -0.7933 -1.6322
H 1.6768 3.1770 -0.7235

O=[N+]([O-])[C@H]1C[C@H]2[C@@H]3C[C@H]([N+](=O)[O-])N[C@@H]3S[C@H]2C1, C9H13N3O4S:

Vibrational wavenumbers, cm⁻¹: 32, 51, 59, 73, 85, 126, 182, 220, 258, 282, 329, 344, 361, 398, 441, 490, 501, 542, 563, 597, 618, 644, 668, 684, 704, 748, 779, 810, 833, 841, 858, 861, 900, 940, 959, 972, 984, 1006, 1031, 1040, 1065, 1095, 1105, 1135, 1165, 1174, 1199, 1216, 1242, 1250, 1256, 1273, 1298, 1307, 1313, 1321, 1337, 1345, 1350, 1356, 1367, 1373, 1391, 1403, 1404, 1462, 1479, 1491, 1502, 1608, 1610, 3048, 3053, 3069, 3080, 3090, 3091, 3102, 3117, 3121, 3135, 3139, 3142, 3574
Zero-point energy: 625 kJ/mol
Entropy at 298.15 K (vibrations below 60 cm^-1 counted as 60): 502.1 J/(mol K)
Rotational constants (GHz): 0.942, 0.300, 0.290

30
O=[N+]([O-])[C@H]1C[C@H]2[C@@H]3C[C@H]([N+](=O)[O-])N[C@@H]3S[C@H]2C1 C9H13N3O4S
H 0.1513 1.7613 1.3787
C -1.1242 -0.6681 2.6107
H 2.1543 0.3856 0.3915
H 2.2926 -0.7442 -2.3165
H 0.7454 0.3011 3.1180
H -1.7543 1.1732 -0.0080
S -1.0045 -1.0498 -0.6069
H 0.9085 -1.0803 2.0470
O -0.7992 0.4084 -3.9660
N -1.9796 0.0785 1.7575
N -0.5054 1.0580 -2.9781
C 1.2136 -0.6003 -2.2241
H -2.8977 -0.3273 1.6454
O -1.2394 1.8620 -2.4261
C 0.1388 0.7199 1.0548
H 1.5064 1.2804 -3.2914
H 0.4167 2.3373 -0.9633
H 1.2914 -1.7047 -0.3444
H 2.1375 2.0643 -1.1741
C 0.8000 -0.8335 -0.7736
H 0.7205 -1.2506 -2.9413
O -0.3416 -2.9196 2.6518
C 1.1677 1.5712 -1.1382
C 0.9186 0.8754 -2.4712
C -1.2605 0.3767 0.5416
O -2.4150 -2.5777 2.1231
C 1.1570 0.4776 -0.0426
H -1.3982 -0.5644 3.6587
N -1.2943 -2.1980 2.4134
C 0.2935 -0.2124 2.2734